# Computed length of the C-C bond by substituent (gas phase)

substituent: molecule; length of the C-C bond (Å)
nitro: O=[N+]([O-])CC#CCO; 1.451
mercapto: OCC#CCS; 1.454
trifluoromethyl: OCC#CCC(F)(F)F; 1.457
acetyl: CC(=O)CC#CCO; 1.459
H: CC#CCO; 1.459
acetamido: CC(=O)NCC#CCO; 1.459
4-(trifluoromethyl)phenyl: OCC#CCc1ccc(C(F)(F)F)cc1; 1.460
vinyl: C=CCC#CCO; 1.460
benzyl: OCC#CCCc1ccccc1; 1.460
tert-butyl: CC(C)(C)CC#CCO; 1.462
cyclopropyl: OCC#CCC1CC1; 1.462
hydroxymethyl: OCC#CCCO; 1.462
phenyl: OCC#CCc1ccccc1; 1.464